**Calculated vibrations of CCOc1c(C)cccc1/C=C(\C)[C@@H]1CCCCCN1, C18H27NO (isolated molecules, harmonic)**

Frequencies (harmonic, cm-1): 19, 28, 39, 44, 71, 84, 97, 105, 129, 166, 176, 188, 200, 207, 230, 248, 271, 282, 288, 314, 329, 340, 383, 398, 416, 479, 498, 520, 532, 546, 551, 572, 588, 644, 742, 758, 772, 777, 796, 818, 821, 837, 852, 861, 891, 904, 911, 922, 929, 963, 986, 993, 1002, 1029, 1046, 1052, 1060, 1063, 1081, 1082, 1106, 1113, 1132, 1145, 1173, 1183, 1184, 1207, 1223, 1232, 1248, 1263, 1287, 1297, 1301, 1307, 1316, 1322, 1334, 1361, 1374, 1376, 1393, 1397, 1400, 1404, 1406, 1418, 1422, 1430, 1470, 1481, 1483, 1488, 1490, 1491, 1492, 1500, 1501, 1503, 1506, 1508, 1512, 1514, 1531, 1633, 1641, 1706, 2951, 3011, 3014, 3016, 3018, 3022, 3029, 3033, 3044, 3046, 3055, 3064, 3065, 3072, 3078, 3082, 3097, 3109, 3127, 3130, 3132, 3134, 3137, 3174, 3188, 3204, 3531
Zero-point energy: 1099 kJ/mol
Entropy at 298.15 K (vibrations below 60 cm^-1 counted as 60): 621.9 J/(mol K)
Rotational constants (GHz): 0.639, 0.169, 0.144